Conformers (computed, isolated molecules, atoms numbered as in the SMILES, hydrogens last, ±0.1 kcal/mol):

COCNS(=O)(=O)CSC:

{"conformer": "1", "shape": "C1-O2-C3-N4 179°; O2-C3-N4-S5 -73°; C3-N4-S5-O6 -171°; N4-S5-C8-S9 58°; S5-C8-S9-C10 81°", "energy_above_the_lowest_kcal_per_mol": 0.00}
{"conformer": "2", "shape": "C1-O2-C3-N4 -175°; O2-C3-N4-S5 85°; C3-N4-S5-O6 -172°; N4-S5-C8-S9 78°; S5-C8-S9-C10 81°", "energy_above_the_lowest_kcal_per_mol": 2.11}
{"conformer": "3", "shape": "C1-O2-C3-N4 -176°; O2-C3-N4-S5 73°; C3-N4-S5-O6 168°; N4-S5-C8-S9 -59°; S5-C8-S9-C10 121°", "energy_above_the_lowest_kcal_per_mol": 2.25}
{"conformer": "4", "shape": "C1-O2-C3-N4 177°; O2-C3-N4-S5 -76°; C3-N4-S5-O6 -41°; N4-S5-C8-S9 -179°; S5-C8-S9-C10 -79°", "energy_above_the_lowest_kcal_per_mol": 2.68}
{"conformer": "5", "shape": "C1-O2-C3-N4 75°; O2-C3-N4-S5 79°; C3-N4-S5-O6 177°; N4-S5-C8-S9 -63°; S5-C8-S9-C10 145°", "energy_above_the_lowest_kcal_per_mol": 2.69}

CCCSCS:

{"conformer": "1", "shape": "C1-C2-C3-S4 -177°; C2-C3-S4-C5 -67°; C3-S4-C5-S6 -59°; S4-C5-S6-H16 -55°", "energy_above_the_lowest_kcal_per_mol": 0.00}
{"conformer": "2", "shape": "C1-C2-C3-S4 176°; C2-C3-S4-C5 178°; C3-S4-C5-S6 -66°; S4-C5-S6-H16 -58°", "energy_above_the_lowest_kcal_per_mol": 0.55}
{"conformer": "3", "shape": "C1-C2-C3-S4 69°; C2-C3-S4-C5 -177°; C3-S4-C5-S6 67°; S4-C5-S6-H16 59°", "energy_above_the_lowest_kcal_per_mol": 0.84}
{"conformer": "4", "shape": "C1-C2-C3-S4 63°; C2-C3-S4-C5 -95°; C3-S4-C5-S6 -62°; S4-C5-S6-H16 -56°", "energy_above_the_lowest_kcal_per_mol": 0.89}
{"conformer": "5", "shape": "C1-C2-C3-S4 -178°; C2-C3-S4-C5 -71°; C3-S4-C5-S6 -69°; S4-C5-S6-H16 163°", "energy_above_the_lowest_kcal_per_mol": 1.30}

ONc1ccncc1Cc1cccc(OC(F)(F)F)c1:

{"conformer": "1", "shape": "H21-O1-N2-C3 -121°; O1-N2-C3-C4 18°; C7-C8-C9-C10 -115°; C8-C9-C10-C11 42°; C13-C14-O15-C16 -90°", "energy_above_the_lowest_kcal_per_mol": 0.00}
{"conformer": "2", "shape": "H21-O1-N2-C3 -120°; O1-N2-C3-C4 18°; C7-C8-C9-C10 -115°; C8-C9-C10-C11 -135°; C13-C14-O15-C16 -92°", "energy_above_the_lowest_kcal_per_mol": 0.23}
{"conformer": "3", "shape": "H21-O1-N2-C3 -120°; O1-N2-C3-C4 18°; C7-C8-C9-C10 -113°; C8-C9-C10-C11 -132°; C13-C14-O15-C16 178°", "energy_above_the_lowest_kcal_per_mol": 0.40}
{"conformer": "4", "shape": "H21-O1-N2-C3 120°; O1-N2-C3-C4 -18°; C7-C8-C9-C10 114°; C8-C9-C10-C11 -43°; C13-C14-O15-C16 0°", "energy_above_the_lowest_kcal_per_mol": 0.47}
{"conformer": "5", "shape": "H21-O1-N2-C3 -121°; O1-N2-C3-C4 18°; C7-C8-C9-C10 -114°; C8-C9-C10-C11 36°; C13-C14-O15-C16 180°", "energy_above_the_lowest_kcal_per_mol": 0.47}

C/N=C(/CN(C)C)C(F)F:

{"conformer": "1", "shape": "N2-C3-C4-N5 126°; C3-C4-N5-C6 -69°; N2-C3-C8-F9 -59°", "energy_above_the_lowest_kcal_per_mol": 0.00}
{"conformer": "2", "shape": "N2-C3-C4-N5 -123°; C3-C4-N5-C6 -168°; N2-C3-C8-F9 -61°", "energy_above_the_lowest_kcal_per_mol": 0.01}
{"conformer": "3", "shape": "N2-C3-C4-N5 96°; C3-C4-N5-C6 66°; N2-C3-C8-F9 -59°", "energy_above_the_lowest_kcal_per_mol": 3.56}
{"conformer": "4", "shape": "N2-C3-C4-N5 -83°; C3-C4-N5-C6 65°; N2-C3-C8-F9 -72°", "energy_above_the_lowest_kcal_per_mol": 3.74}
{"conformer": "5", "shape": "N2-C3-C4-N5 -58°; C3-C4-N5-C6 -67°; N2-C3-C8-F9 126°", "energy_above_the_lowest_kcal_per_mol": 4.72}